Computed bond strengths (isolated molecules, 298.15 K, machine-learned potential, ±0.02 eV):

**O=C(O)CC(=O)O[SiH3]**

bond	radicals formed	bond dissociation enthalpy (eV)
O-Si	[O]C(=O)CC(=O)O + [SiH3]	5.063
O-H	[O]C(=O)CC(=O)O[SiH3] + [H]	4.815
C-O	O=[C]CC(=O)O + [O][SiH3]	4.783
C-O	O=[C]CC(=O)O[SiH3] + [OH]	4.743
Si-H	O=C(O)CC(=O)O[SiH2] + [H]	4.080
C-H	O=C(O)[CH]C(=O)O[SiH3] + [H]	4.036
C-C	[CH2]C(=O)O + O=[C]O[SiH3]	3.755
C-C	O=[C]O + [CH2]C(=O)O[SiH3]	3.724

**COC(C)OC(C)=O**

bond	radicals formed	bond dissociation enthalpy (eV)
C-H	[CH2]C(OC)OC(C)=O + [H]	4.514
C-H	[CH2]C(=O)OC(C)OC + [H]	4.276
C-H	CO[C](C)OC(C)=O + [H]	4.274
C-O	COC(C)[O] + C[C]=O	4.243
C-H	[CH2]OC(C)OC(C)=O + [H]	4.218
C-C	COC(C)O[C]=O + [CH3]	4.049
C-C	CO[CH]OC(C)=O + [CH3]	3.999
C-O	C[CH]OC + CC([O])=O	3.943
C-O	C[O] + C[CH]OC(C)=O	3.921
C-O	[CH3] + CC(=O)OC(C)[O]	3.638